**Reaction energies (calculated, gas phase, 298.15 K, ±0.03 eV)**

reaction	type	heat of reaction (eV)	Gibbs energy of reaction (eV)	log10 K
Cc1ccc(O)c(C)c1 + ClCl → Cc1cc(CCl)ccc1O + Cl	chlorination of a saturated carbon	-1.210	-1.169	19.8
CC#CC1CCC(c2ccc(Cl)cc2)C1=O + O[N+](=O)[O-] → CC#CC1CCC(c2ccc(Cl)cc2[N+](=O)[O-])C1=O + O	nitration of the aromatic ring with nitric acid	-1.182	-1.084	18.3
O=C(O)CC1CC1C=CS + [H][H] → CC(C=CS)CCC(=O)O	opening of the three-membered ring with hydrogen	-1.489	-1.124	19.0
CCCSC(=O)Cc1ccccc1 + O[N+](=O)[O-] → CCCSC(=O)Cc1ccc([N+](=O)[O-])cc1 + O	nitration of the aromatic ring with nitric acid	-1.321	-1.271	21.5
Oc1ccc(F)nn1 + O[N+](=O)[O-] → O=[N+]([O-])c1cc(F)nnc1O + O	nitration of the aromatic ring with nitric acid	-0.919	-0.850	14.4
O=CCC(=O)OCS + O → O=CCC(=O)O + OCS	hydrolysis of the C(=O)-O bond	0.140	0.059	-1.0
CS(=O)c1nccc(-c2ccc([N+](=O)[O-])cc2)n1 + O[N+](=O)[O-] → CS(=O)c1nccc(-c2ccc([N+](=O)[O-])cc2[N+](=O)[O-])n1 + O	nitration of the aromatic ring with nitric acid	-0.955	-0.872	14.7
Sc1ccncc1C1CC1 + [H][H] → CC(C)c1cnccc1S	opening of the three-membered ring with hydrogen	-1.513	-1.174	19.8
Cc1cccc(CCS(C)(=O)=O)c1 + O[N+](=O)[O-] → Cc1cccc(CCS(C)(=O)=O)c1[N+](=O)[O-] + O	nitration of the aromatic ring with nitric acid	-1.203	-1.113	18.8
OCCC1CC(C(F)F)C1 + C → CC1CC(C(F)F)C1 + CCO	exchange of groups with methane	0.125	0.036	-0.6
CN(C)C1CN1Cl + ClCl → CN(CCl)C1CN1Cl + Cl	chlorination of a saturated carbon	-1.452	-1.431	24.2
Oc1cnccc1Br + Cl → Oc1cnccc1Cl + Br	exchange of bromine for chlorine	0.056	0.055	-0.9